## Computed effects of one substituent (isolated molecules)

### Length of the C-N bond

substituent: molecule | length of the C-N bond (Å)
nitro: COC(=O)c1cccc(S(=O)(=O)NC[N+](=O)[O-])c1 | 1.415
bromo: COC(=O)c1cccc(S(=O)(=O)NCBr)c1 | 1.415
fluoro: COC(=O)c1cccc(S(=O)(=O)NCF)c1 | 1.417
chloro: COC(=O)c1cccc(S(=O)(=O)NCCl)c1 | 1.419
methoxy: COCNS(=O)(=O)c1cccc(C(=O)OC)c1 | 1.445
carboxy: COC(=O)c1cccc(S(=O)(=O)NCC(=O)O)c1 | 1.447
formyl: COC(=O)c1cccc(S(=O)(=O)NCC=O)c1 | 1.448
cyano: COC(=O)c1cccc(S(=O)(=O)NCC#N)c1 | 1.450
acetyl: COC(=O)c1cccc(S(=O)(=O)NCC(C)=O)c1 | 1.451
carbamoyl: COC(=O)c1cccc(S(=O)(=O)NCC(N)=O)c1 | 1.453
hydroxy: COC(=O)c1cccc(S(=O)(=O)NCO)c1 | 1.455
mercapto: COC(=O)c1cccc(S(=O)(=O)NCS)c1 | 1.456
methylthio: COC(=O)c1cccc(S(=O)(=O)NCSC)c1 | 1.458
aminomethyl: COC(=O)c1cccc(S(=O)(=O)NCCN)c1 | 1.458
hydroxymethyl: COC(=O)c1cccc(S(=O)(=O)NCCO)c1 | 1.459
H: CNS(=O)(=O)c1cccc(C(=O)OC)c1 | 1.459
ethynyl: C#CCNS(=O)(=O)c1cccc(C(=O)OC)c1 | 1.461
isopropyl: COC(=O)c1cccc(S(=O)(=O)NCC(C)C)c1 | 1.462
ethyl: CCCNS(=O)(=O)c1cccc(C(=O)OC)c1 | 1.462
methyl: CCNS(=O)(=O)c1cccc(C(=O)OC)c1 | 1.463
cyclopropyl: COC(=O)c1cccc(S(=O)(=O)NCC2CC2)c1 | 1.464
vinyl: C=CCNS(=O)(=O)c1cccc(C(=O)OC)c1 | 1.465
amino: COC(=O)c1cccc(S(=O)(=O)NCN)c1 | 1.474
dimethylamino: COC(=O)c1cccc(S(=O)(=O)NCN(C)C)c1 | 1.477

### Length of the N:N bond

substituent: molecule | length of the N:N bond (Å)
vinyl: C=Cc1cc(-c2ccc(Cl)cc2)[nH]n1 | 1.342
fluoromethyl: FCc1cc(-c2ccc(Cl)cc2)[nH]n1 | 1.342
trimethylsilyl: C[Si](C)(C)c1cc(-c2ccc(Cl)cc2)[nH]n1 | 1.343
H: Clc1ccc(-c2ccn[nH]2)cc1 | 1.344
2-hydroxyethyl: OCCc1cc(-c2ccc(Cl)cc2)[nH]n1 | 1.345
propargyl: C#CCc1cc(-c2ccc(Cl)cc2)[nH]n1 | 1.345

### Length of the N:O bond

substituent: molecule | length of the N:O bond (Å)
carboxy: CC(=O)Nc1cc(C(=O)O)no1 | 1.388
nitro: CC(=O)Nc1cc([N+](=O)[O-])no1 | 1.390
formyl: CC(=O)Nc1cc(C=O)no1 | 1.391
cyano: CC(=O)Nc1cc(C#N)no1 | 1.391
carbamoyl: CC(=O)Nc1cc(C(N)=O)no1 | 1.394
acetyl: CC(=O)Nc1cc(C(C)=O)no1 | 1.394
trifluoromethyl: CC(=O)Nc1cc(C(F)(F)F)no1 | 1.395
methoxycarbonyl: COC(=O)c1cc(NC(C)=O)on1 | 1.395
ethynyl: C#Cc1cc(NC(C)=O)on1 | 1.398
methylsulfonyl: CC(=O)Nc1cc(S(C)(=O)=O)no1 | 1.399
acetoxy: CC(=O)Nc1cc(OC(C)=O)no1 | 1.401
hydroxymethyl: CC(=O)Nc1cc(CO)no1 | 1.402
phenyl: CC(=O)Nc1cc(-c2ccccc2)no1 | 1.402
vinyl: C=Cc1cc(NC(C)=O)on1 | 1.403
acetamido: CC(=O)Nc1cc(NC(C)=O)on1 | 1.403
fluoro: CC(=O)Nc1cc(F)no1 | 1.405
chloro: CC(=O)Nc1cc(Cl)no1 | 1.406
H: CC(=O)Nc1ccno1 | 1.406
tert-butyl: CC(=O)Nc1cc(C(C)(C)C)no1 | 1.407
bromo: CC(=O)Nc1cc(Br)no1 | 1.409
aminomethyl: CC(=O)Nc1cc(CN)no1 | 1.409
benzyl: CC(=O)Nc1cc(Cc2ccccc2)no1 | 1.410
methyl: CC(=O)Nc1cc(C)no1 | 1.410
ethyl: CCc1cc(NC(C)=O)on1 | 1.410
hydroxy: CC(=O)Nc1cc(O)no1 | 1.410
isopropyl: CC(=O)Nc1cc(C(C)C)no1 | 1.411
cyclopropyl: CC(=O)Nc1cc(C2CC2)no1 | 1.411
methoxy: COc1cc(NC(C)=O)on1 | 1.412
mercapto: CC(=O)Nc1cc(S)no1 | 1.413
methylthio: CSc1cc(NC(C)=O)on1 | 1.415
amino: CC(=O)Nc1cc(N)no1 | 1.415
dimethylamino: CC(=O)Nc1cc(N(C)C)no1 | 1.417